Bonds broken and formed (calculated, isolated molecules, 298.15 K, bond dissociation enthalpies in kJ/mol, from a machine-learned potential, ±2 kJ/mol):

Oc1cccnc1C(F)(F)F + methane (C) → Cc1cccnc1C(F)(F)F + water (O)
Broken: C-O in Oc1cccnc1C(F)(F)F 467.8, C-H in methane (C) 438.0
Formed: C-C in Cc1cccnc1C(F)(F)F 435.4, O-H in water (O) 496.4
ΔH = 905.8 - 931.8 = -26.0 kJ/mol

Oc1cccnc1S + water (O) → hydrogen peroxide (OO) + 2-mercaptopyridine (Sc1ccccn1)
Broken: O-C in Oc1cccnc1S 468.1, O-H in water (O) 496.4
Formed: O-O in hydrogen peroxide (OO) 209.5, C-H in 2-mercaptopyridine (Sc1ccccn1) 474.9
ΔH = 964.5 - 684.4 = 280.1 kJ/mol

Oc1ncccc1Br + hydrogen ([H][H]) → 2-hydroxypyridine (Oc1ccccn1) + hydrogen bromide (Br)
Broken: C-Br in Oc1ncccc1Br 342.3, H-H in hydrogen ([H][H]) 435.4
Formed: C-H in 2-hydroxypyridine (Oc1ccccn1) 480.2, Br-H in hydrogen bromide (Br) 364.7
ΔH = 777.7 - 844.9 = -67.2 kJ/mol

c1ccc(Cc2cccnc2C2CC2)cc1 + hydrogen peroxide (OO) → Oc1cccnc1C1CC1 + benzyl alcohol (OCc1ccccc1)
Broken: C-C in c1ccc(Cc2cccnc2C2CC2)cc1 379.5, O-O in hydrogen peroxide (OO) 209.5
Formed: C-O in Oc1cccnc1C1CC1 461.0, C-O in benzyl alcohol (OCc1ccccc1) 340.2
ΔH = 589.0 - 801.2 = -212.2 kJ/mol